# Bond strengths (computed, isolated molecules, 298.15 K, some bonds left out, ±0.5 kcal/mol)

## CNc1[nH]cnc1OC1CCC(CC(=O)n2cccn2)O1

bond	radicals formed	bond dissociation enthalpy (kcal/mol)
C-H	CNc1[nH]cnc1OC1CCC(CC(=O)n2[c]ccn2)O1 + hydrogen atom ([H])	121.3
C-H	CNc1[nH]cnc1OC1CCC(CC(=O)n2c[c]cn2)O1 + hydrogen atom ([H])	120.6
C-H	CNc1[nH]cnc1OC1CCC(CC(=O)n2cc[c]n2)O1 + hydrogen atom ([H])	116.9
C-H	CNc1[nH][c]nc1OC1CCC(CC(=O)n2cccn2)O1 + hydrogen atom ([H])	115.6
C-N	C[NH] + O=C(CC1CCC(Oc2[c][nH]cn2)O1)n1cccn1	109.3
C-O	CNc1[c]nc[nH]1 + [O]C1CCC(CC(=O)n2cccn2)O1	108.7
C-N	CNc1[nH]cnc1OC1CCC(C[C]=O)O1 + C1=C[N]N=C1	100.4
C-H	CNc1[nH]cnc1O[C]1CCC(CC(=O)n2cccn2)O1 + hydrogen atom ([H])	99.7
C-H	CNc1[nH]cnc1OC1[CH]CC(CC(=O)n2cccn2)O1 + hydrogen atom ([H])	99.7
C-H	CNc1[nH]cnc1OC1C[CH]C(CC(=O)n2cccn2)O1 + hydrogen atom ([H])	99.1
C-H	CNc1[nH]cnc1OC1CC[C](CC(=O)n2cccn2)O1 + hydrogen atom ([H])	95.9
C-C	[CH2]C1CCC(Oc2nc[nH]c2NC)O1 + O=[C]n1cccn1	95.0
C-H	CNc1[nH]cnc1OC1CCC([CH]C(=O)n2cccn2)O1 + hydrogen atom ([H])	94.3
C-H	[CH2]Nc1[nH]cnc1OC1CCC(CC(=O)n2cccn2)O1 + hydrogen atom ([H])	90.6
C-C	CNc1[nH]cnc1OC1CC[CH]O1 + [CH2]C(=O)n1cccn1	83.3
N-H	C[N]c1[nH]cnc1OC1CCC(CC(=O)n2cccn2)O1 + hydrogen atom ([H])	77.9
C-N	methyl radical ([CH3]) + [NH]c1[nH]cnc1OC1CCC(CC(=O)n2cccn2)O1	58.5
C-O	CNc1[nH]cnc1[O] + O=C(CC1CC[CH]O1)n1cccn1	57.1

## N#CC(N)(CS)CC(=O)O

bond	radicals formed	bond dissociation enthalpy (kcal/mol)
O-H	N#CC(N)(CS)CC([O])=O + hydrogen atom ([H])	112.0
C-O	N#CC(N)(CS)C[C]=O + hydroxyl radical ([OH])	110.4
C-C	[C]#N + N[C](CS)CC(=O)O	109.5
N-H	N#CC([NH])(CS)CC(=O)O + hydrogen atom ([H])	106.3
C-H	N#CC(N)([CH]C(=O)O)CS + hydrogen atom ([H])	98.6
C-H	N#CC(N)([CH]S)CC(=O)O + hydrogen atom ([H])	96.1
C-C	[CH2]C(N)(C#N)CS + O=[C]O	93.6
S-H	N#CC(N)(C[S])CC(=O)O + hydrogen atom ([H])	88.4
C-N	N#C[C](CS)CC(=O)O + amino radical ([NH2])	79.3
C-S	[CH2]C(N)(C#N)CC(=O)O + sulfanyl radical ([SH])	77.5
C-C	N#C[C](N)CS + [CH2]C(=O)O	69.9
C-C	N#C[C](N)CC(=O)O + [CH2]S	68.2

## CC(S)CC#N

bond	radicals formed	bond dissociation enthalpy (kcal/mol)
C-C	[CH2]C(C)S + [C]#N	119.9
C-H	[CH2]C(S)CC#N + hydrogen atom ([H])	101.0
C-H	C[C](S)CC#N + hydrogen atom ([H])	93.8
C-H	CC(S)[CH]C#N + hydrogen atom ([H])	92.6
S-H	CC([S])CC#N + hydrogen atom ([H])	88.3
C-C	methyl radical ([CH3]) + N#CC[CH]S	85.1
C-C	C[CH]S + [CH2]C#N	77.1
C-S	C[CH]CC#N + sulfanyl radical ([SH])	74.7